**Bond dissociation enthalpy by substituent (calculated, gas phase, 298.15 K, ±0.5 kcal/mol)**

substituent: molecule; product; bond dissociation enthalpy (kcal/mol)
H: CCCC(=O)OC(C)=O; [CH2]CC + CC(=O)O[C]=O; 90.0
amino: CCCC(=O)OC(=O)CN; [CH2]CC + NCC(=O)O[C]=O; 90.6
benzyl: CCCC(=O)OC(=O)CCc1ccccc1; [CH2]CC + O=[C]OC(=O)CCc1ccccc1; 91.6
4-pyridyl: CCCC(=O)OC(=O)Cc1ccncc1; [CH2]CC + O=[C]OC(=O)Cc1ccncc1; 92.6
phenoxy: CCCC(=O)OC(=O)COc1ccccc1; [CH2]CC + O=[C]OC(=O)COc1ccccc1; 92.8
methoxycarbonyl: CCCC(=O)OC(=O)CC(=O)OC; [CH2]CC + COC(=O)CC(=O)O[C]=O; 92.9